Bonds broken and formed (computed, isolated molecules, 298.15 K, bond dissociation enthalpies in kJ/mol, ±2 kJ/mol)

O=C(CO)C(O)Cc1ccccc1 + hydrogen, [H][H] -> benzene, c1ccccc1 + CC(O)C(=O)CO
Broken: C-C in O=C(CO)C(O)Cc1ccccc1 434.6, H-H in hydrogen, [H][H] 435.4
Formed: C-H in benzene, c1ccccc1 471.0, C-H in CC(O)C(=O)CO 428.9
ΔH = 870.0 - 899.9 = -29.9 kJ/mol

O=C(CO)CCl + hydrogen bromide, Br -> OCBr + O=CCCl
Broken: C-C in O=C(CO)CCl 343.2, Br-H in hydrogen bromide, Br 364.7
Formed: C-Br in OCBr 287.5, C-H in O=CCCl 373.4
ΔH = 707.9 - 660.9 = 47.0 kJ/mol

O=C(CO)C[N+](=O)[O-] + methane, C -> nitromethane, C[N+](=O)[O-] + CC(=O)CO
Broken: N-C in O=C(CO)C[N+](=O)[O-] 207.7, C-H in methane, C 438.0
Formed: N-C in nitromethane, C[N+](=O)[O-] 253.2, C-H in CC(=O)CO 403.4
ΔH = 645.7 - 656.6 = -10.9 kJ/mol

O=C(CO)Cc1ccc([N+](=O)[O-])cc1 + chloromethane, CCl -> Cc1ccc([N+](=O)[O-])cc1 + O=C(CO)CCl
Broken: C-C in O=C(CO)Cc1ccc([N+](=O)[O-])cc1 404.7, C-Cl in chloromethane, CCl 349.7
Formed: C-C in Cc1ccc([N+](=O)[O-])cc1 436.9, C-Cl in O=C(CO)CCl 315.3
ΔH = 754.4 - 752.2 = 2.2 kJ/mol